## Calculated proton affinities (gas phase, 298.15 K, from a machine-learned potential, ±0.03 eV)

### CC(Oc1cnsc1F)S(C)(=O)=O

ion formed: atom | proton affinity (eV)
- CC(Oc1c[nH+]sc1F)S(C)(=O)=O: N | 9.059
- CC(Oc1cnsc1F)S(C)(=O)=[OH+]: O | 8.336
- CC([OH+]c1cnsc1F)S(C)(=O)=O: O | 7.873

### CC(Oc1nc(C(F)F)no1)C1Cc2cnncc2C1

- CC(Oc1nc(C(F)F)no1)C1Cc2cn[nH+]cc2C1: N | 9.958
- CC(Oc1[nH+]c(C(F)F)no1)C1Cc2cnncc2C1: N | 8.972
- CC(Oc1nc(C(F)F)[nH+]o1)C1Cc2cnncc2C1: N | 8.724
- CC([OH+]c1nc(C(F)F)no1)C1Cc2cnncc2C1: O | 7.246

### CC(Oc1nc(P(C)CC(F)F)ns1)C(F)F

- CC(Oc1nc([PH+](C)CC(F)F)ns1)C(F)F: P | 9.448
- CC(Oc1nc(P(C)CC(F)F)[nH+]s1)C(F)F: N | 9.300
- CC(Oc1[nH+]c(P(C)CC(F)F)ns1)C(F)F: N | 9.298
- CC([OH+]c1nc(P(C)CC(F)F)ns1)C(F)F: O | 7.401

### CC(Oc1nnc(C#N)n1C(=O)c1nnno1)C(C)(C)C

- CC(Oc1[nH+]nc(C#N)n1C(=O)c1nnno1)C(C)(C)C: N | 8.968
- CC(Oc1n[nH+]c(C#N)n1C(=O)c1nnno1)C(C)(C)C: N | 8.887
- CC(Oc1nnc(C#[NH+])n1C(=O)c1nnno1)C(C)(C)C: N | 8.091
- CC(Oc1nnc(C#N)n1C(=O)c1[nH+]nno1)C(C)(C)C: N | 7.907
- CC(Oc1nnc(C#N)n1C(=O)c1n[nH+]no1)C(C)(C)C: N | 7.635
- CC(Oc1nnc(C#N)n1C(=[OH+])c1nnno1)C(C)(C)C: O | 7.630
- CC([OH+]c1nnc(C#N)n1C(=O)c1nnno1)C(C)(C)C: O | 7.479
- CC(Oc1nnc(C#N)n1C(=O)c1nn[nH+]o1)C(C)(C)C: N | 7.194

### CC(S)C1CCCC1

- CC([SH2+])C1CCCC1: S | 8.534

### CC(S)Oc1ccnn1CCO

- CC(S)Oc1cc[nH+]n1CCO: N | 9.980
- CC(S)[OH+]c1ccnn1CCO: O | 8.625
- CC([SH2+])Oc1ccnn1CCO: S | 8.571